**Bonds broken and formed (calculated, isolated molecules, 298.15 K, bond dissociation enthalpies in kJ/mol, from a machine-learned potential, ±3 kJ/mol)**

C=Cc1nccc(Cc2ccccc2)n1 + Cl (hydrogen chloride) -> C=Cc1nccc(C(Cl)c2ccccc2)n1 + [H][H] (hydrogen): ΔH 71 kJ/mol
  broken: C-H in C=Cc1nccc(Cc2ccccc2)n1 344, Cl-H in Cl (hydrogen chloride) 431
  formed: C-Cl in C=Cc1nccc(C(Cl)c2ccccc2)n1 269, H-H in [H][H] (hydrogen) 435